# Computed geometry and vibrations of CC[C@H](C)CSC, C6H14S (isolated molecules, Å, at the energy minimum)

Vibrational wavenumbers, cm⁻¹: 35, 74, 106, 162, 193, 207, 232, 279, 315, 354, 422, 460, 723, 776, 782, 815, 859, 935, 970, 973, 988, 1022, 1066, 1117, 1156, 1187, 1242, 1272, 1306, 1341, 1357, 1381, 1386, 1414, 1417, 1459, 1476, 1491, 1493, 1502, 1506, 1513, 1521, 3010, 3018, 3027, 3030, 3038, 3042, 3057, 3083, 3107, 3109, 3121, 3127, 3129, 3144
Zero-point energy: 498.4 kJ/mol
Entropy at 298.15 K (vibrations below 60 cm^-1 counted as 60): 407.3 J/(mol K)
Rotational constants (GHz): 4.156, 0.995, 0.949

21
C6H14S
C -2.2934 1.3469 -0.2563
C -1.0171 1.1467 0.5497
C -0.1975 -0.0735 0.1269
C -0.9633 -1.3729 0.3327
C 1.1176 -0.0747 0.9045
S 2.3265 -1.3291 0.4290
C 2.7815 -0.7113 -1.1995
H -2.9934 0.5257 -0.1136
H -2.0712 1.4160 -1.3220
H -2.7984 2.2656 0.0390
H -0.3928 2.0388 0.4572
H -1.2631 1.0501 1.6118
H 0.0337 0.0344 -0.9383
H -1.8516 -1.4181 -0.2945
H -0.3374 -2.2320 0.0982
H -1.2803 -1.4601 1.3747
H 1.6008 0.9021 0.8306
H 0.9193 -0.2591 1.9628
H 3.6064 -1.3262 -1.5506
H 1.9593 -0.7926 -1.9063
H 3.1146 0.3233 -1.1361